Calculated bonds broken and formed (isolated molecules, 298.15 K, bond dissociation enthalpies in kJ/mol, machine-learned potential, ±2 kJ/mol)

CC(=O)OCC(=O)N(C)CC=O + Br (hydrogen bromide) → CC(=O)OCC(=O)N(C)CBr + C=O (formaldehyde): ΔH 35.9 kJ/mol
  broken: C-C in CC(=O)OCC(=O)N(C)CC=O 310.3, Br-H in Br (hydrogen bromide) 364.7
  formed: C-Br in CC(=O)OCC(=O)N(C)CBr 270.6, C-H in C=O (formaldehyde) 368.5

CC(=O)OCC(=O)N(C)CCN + Cl (hydrogen chloride) → NCCl + CC(=O)OCC(=O)N(C)C: ΔH 24.2 kJ/mol
  broken: C-C in CC(=O)OCC(=O)N(C)CCN 322.5, Cl-H in Cl (hydrogen chloride) 431.1
  formed: C-Cl in NCCl 342.8, C-H in CC(=O)OCC(=O)N(C)C 386.6